Distorted molecules, calculated positions (Å) and forces (meV/Å, ±9). Atoms in the order of the SMILES, hydrogens last

## C=C[C@](O)(CC1CCC1)OC

Energy above the relaxed shape: 11941 meV

27
positions, forces
C -2.117 0.864 -1.343 857 -136 245
C -1.673 0.610 -0.115 1832 915 4181
C -0.238 1.177 0.471 577 -1688 -5172
O 0.121 1.912 -0.965 5791 -51 4555
C 0.867 0.074 0.764 -10286 -1673 3306
C 1.117 -0.917 -0.157 -1672 -6066 -6996
C -0.065 -2.171 -0.434 4942 -458 7135
C 1.159 -3.278 -0.745 -2604 10542 4395
C 1.881 -2.293 0.110 6664 4196 -2008
O -0.036 2.091 1.462 -3944 -165 -1723
C -1.116 3.142 1.211 29972 10158 906
H -1.448 1.367 -2.088 -1261 -598 780
H -3.094 0.464 -1.504 -462 -1 -844
H -2.204 0.112 0.766 123 457 -1772
H 1.197 2.108 -0.588 -4422 -420 -2261
H 0.210 -0.374 1.882 2337 837 -2922
H 1.544 0.647 1.064 6474 4184 2782
H 1.264 -0.452 -1.311 81 -1247 3099
H -0.740 -2.052 -1.083 -5225 1061 -5144
H -0.555 -2.310 0.649 1060 -35 -2331
H 1.206 -3.309 -1.695 1481 261 -6534
H 0.989 -4.096 -0.375 -1727 -8751 4020
H 3.007 -2.050 -0.317 -1993 -1018 1334
H 2.014 -2.310 1.186 -448 -1174 100
H -0.574 3.830 0.310 -2608 -2072 2353
H -1.886 2.951 1.287 -23497 -6595 1470
H -0.704 3.690 2.282 -2039 -468 -2953

## C=C[C@H](N/C=C\F)C(C)C

Energy above the relaxed shape: 1554 meV

24
positions, forces
C 0.452 -2.635 -0.395 -1703 5988 1304
C 0.046 -1.486 0.328 1521 -4252 -2119
C 0.066 -0.100 -0.182 -4983 -1947 -3556
N 0.941 0.702 0.410 5911 2661 4152
C 2.333 0.376 0.287 -3268 -508 -5344
C 3.321 0.530 1.065 3594 778 4737
F 3.069 0.885 2.426 230 -271 -1653
C -1.368 0.585 -0.005 921 -3003 1826
C -2.444 -0.267 -0.634 -728 -131 368
C -1.354 1.947 -0.497 -427 2460 -1015
H 0.587 -2.461 -1.421 555 -266 -1297
H 0.495 -3.559 0.019 81 -2485 1097
H -0.189 -1.692 1.341 -228 379 1063
H 0.224 -0.109 -1.316 78 -97 1273
H 0.845 0.760 1.432 -788 257 -480
H 2.567 0.070 -0.766 18 247 1092
H 4.426 0.419 0.921 -1548 -13 -151
H -1.568 0.503 1.078 230 482 -53
H -2.211 -0.387 -1.677 -394 -70 -622
H -2.592 -1.251 -0.192 758 -199 48
H -3.440 0.146 -0.447 189 517 -589
H -2.365 2.408 -0.349 950 -101 -66
H -1.195 1.883 -1.582 -101 246 -11
H -0.538 2.610 -0.119 -868 -671 -5